# Calculated electron affinities of radicals (isolated molecules, 298.15 K, ±0.6 kcal/mol)

radical	anion	electron affinity (kcal/mol)
[O]CCNCCl	[O-]CCNCCl	52.2
[O]P(=O)(O)CC1CCC1	O=P([O-])(O)CC1CCC1	96.4
CCOC(OC(F)(F)F)(B(O)O)C(=O)c1sncc1C([NH])=O	CCOC(OC(F)(F)F)(B(O)O)C(=O)c1sncc1C([NH-])=O	96.8
CCOC(OC(F)(F)F)(B([O])O)C(=O)c1sncc1C(N)=O	CCOC(OC(F)(F)F)(B([O-])O)C(=O)c1sncc1C(N)=O	101.6